Computed conformers of COS(=O)(=O)OCC(C)C (gas phase, atoms numbered as in the SMILES, hydrogens last, machine-learned potential, ±0.004 eV):

conformer: shape, relative energy (eV)
- 1: C1-O2-S3-O4 -175°; O2-S3-O6-C7 71°; S3-O6-C7-C8 -175°; O6-C7-C8-C9 61°, 0.000
- 2: C1-O2-S3-O4 -175°; O2-S3-O6-C7 71°; S3-O6-C7-C8 -172°; O6-C7-C8-C9 -176°, 0.000
- 3: C1-O2-S3-O4 -175°; O2-S3-O6-C7 72°; S3-O6-C7-C8 -176°; O6-C7-C8-C9 176°, 0.009
- 4: C1-O2-S3-O4 174°; O2-S3-O6-C7 -71°; S3-O6-C7-C8 171°; O6-C7-C8-C9 62°, 0.009
- 5: C1-O2-S3-O4 174°; O2-S3-O6-C7 -73°; S3-O6-C7-C8 -98°; O6-C7-C8-C9 -59°, 0.017